# Isomers of C4H5NOS, computed (isolated molecules, 298.15 K, ±1.4 kJ/mol)

| isomer | ΔH relative to the lowest isomer listed (kJ/mol) |
| --- | --- |
| CSc1ccno1 | 148.7 |
| Cc1coc(S)n1 | 28.9 |
| Oc1ccc(S)[nH]1 | 25.1 |
| N#CCCC(=O)S | 0.0 |